Calculated positions (Å), relaxed molecules. Atoms in no particular order

atom x y z
H1 -1.655 -0.834 1.470
H2 1.592 -2.102 -1.534
H3 -3.199 1.754 0.227
C4 -0.107 0.705 -0.212
H5 -0.002 1.223 -1.158
H6 -2.551 0.584 2.052
N7 -1.310 0.983 0.440
F8 -2.971 0.202 -1.012
H9 2.419 -2.361 -0.002
H10 3.339 -1.862 -1.419
C11 2.160 -0.273 -0.522
H12 2.144 0.342 -1.423
H13 -2.088 1.996 -1.161
H14 -0.821 0.433 2.388
C15 -1.599 0.244 1.651
H16 3.003 0.078 0.079
C17 2.394 -1.735 -0.894
H18 0.774 -0.617 1.167
C19 0.881 -0.078 0.233
C20 -2.403 1.319 -0.371

SMILES: CC/C=C/N(C)CF

---

atom x y z
F1 -0.124 -2.372 0.627
H2 0.393 1.516 -2.446
H3 1.539 -0.184 -1.591
O4 -0.121 0.703 -2.433
C5 -0.887 -0.135 0.661
C6 0.461 -0.119 -1.460
H7 -1.206 0.608 1.390
H8 0.598 1.863 1.260
F9 0.454 -1.157 2.308
F10 -1.588 -1.828 2.116
N11 0.217 0.365 -0.111
H12 0.017 -1.103 -1.556
C13 -0.527 -1.387 1.434
O14 1.649 2.086 -0.467
H15 -1.735 -0.365 0.017
C16 0.860 1.508 0.253

SMILES: O=CN(CO)CC(F)(F)F

---

atom x y z
H1 -0.660 -1.748 2.029
H2 -2.317 -1.338 -1.559
F3 1.592 0.787 -1.727
S4 0.810 -1.706 0.103
S5 -1.919 -0.435 0.579
H6 -2.697 0.398 -1.418
O7 -3.200 -0.851 1.069
C8 -1.974 -0.379 -1.183
F9 2.366 2.713 -1.055
O10 -1.343 0.794 1.046
S11 1.966 -0.491 1.245
H12 -1.270 -2.693 0.647
H13 2.274 1.814 1.302
C14 2.352 1.385 -0.771
H15 0.689 1.453 0.588
C16 -0.782 -1.765 0.947
C17 1.741 1.181 0.590
H18 3.366 1.001 -0.861
H19 -0.991 -0.122 -1.568

SMILES: CS(=O)(=O)CSSCC(F)F

---

atom x y z
C1 -0.879 1.001 2.284
C2 -0.179 -0.158 0.050
C3 1.216 0.379 -0.266
H4 1.998 0.053 -3.086
H5 0.883 -1.293 -2.752
H6 -2.296 -0.616 1.780
H7 1.147 1.207 -0.971
H8 0.580 -1.862 0.440
H9 -1.119 1.786 0.231
S10 2.366 -0.860 -0.895
C11 -2.133 0.445 1.667
H12 -1.679 -0.749 -0.997
H13 -0.915 1.993 2.708
C14 1.899 -0.932 -2.635
O15 -0.108 -1.310 0.838
H16 2.599 -1.613 -3.112
H17 -0.238 0.296 2.789
H18 -3.019 1.061 1.666
O19 -0.789 -0.443 -1.196
H20 1.655 0.743 0.660
C21 -0.985 0.874 0.796

SMILES: CSCC(O)(O)C1CC1

---

atom x y z
H1 0.162 2.551 1.519
C2 0.484 -0.343 0.268
H3 -0.684 -0.198 2.112
H4 1.015 -1.140 0.797
H5 -1.069 0.870 -1.640
C6 -1.898 -2.187 -2.842
H7 2.471 2.296 0.962
H8 2.720 2.762 3.494
H9 -2.928 -3.720 -3.678
C10 -0.345 0.449 1.302
H11 -1.236 0.866 0.833
C12 -1.849 -0.798 -2.712
C13 -1.081 -0.210 -1.718
C14 1.923 1.368 1.110
H15 -3.397 -2.221 -4.206
C16 -1.153 -2.965 -1.957
H17 -2.413 -0.178 -3.397
C18 -0.385 -2.363 -0.967
C19 1.536 0.673 -0.192
C20 1.732 2.943 3.912
H21 1.314 3.857 3.492
N22 -2.627 -2.781 -3.878
H23 0.183 -2.987 -0.289
H24 2.376 0.203 -0.702
H25 2.541 0.700 1.715
H26 1.821 3.058 4.989
S27 0.635 1.547 3.615
C28 0.573 1.584 1.811
H29 1.084 1.389 -0.884
H30 -1.172 -4.044 -2.046
C31 -0.332 -0.978 -0.823

SMILES: CS[C@H]1CC[C@H](c2ccc(N)cc2)C1

---

atom x y z
C1 -1.783 0.426 -0.149
S2 -1.986 -1.215 0.609
O3 1.977 -0.918 1.616
H4 3.835 -0.129 -0.737
C5 3.407 0.322 0.155
C6 0.986 0.172 -1.619
H7 -3.681 0.788 -0.105
H8 -0.338 0.029 -3.319
H9 -2.445 0.217 -2.223
C10 -0.366 0.099 -2.240
H11 0.296 -0.964 -0.045
H12 3.201 1.359 -0.095
H13 -0.735 -0.478 2.527
H14 4.093 0.255 0.992
O15 -2.877 1.277 0.096
C16 -1.773 -0.746 2.339
H17 -2.440 0.076 2.584
N18 1.092 -0.428 -0.379
H19 -2.033 -1.615 2.937
H20 -0.930 0.908 0.326
C21 -1.544 0.227 -1.620
C22 2.146 -0.385 0.540
O23 1.901 0.725 -2.192

SMILES: CS[C@H](O)/C=C\C(=O)NC(C)=O